Tautomers (calculated, gas phase, 298.15 K, machine-learned potential, ±0.5 kcal/mol):

| tautomer A | tautomer B | ΔH (A to B) (kcal/mol) | ΔG (A to B) (kcal/mol) | B at equilibrium (%) |
| --- | --- | --- | --- | --- |
| COC(O)=CN=CCC(C)(C)C | COC(=O)CN=CCC(C)(C)C | -16.7 | -17.3 | >99 |